**Reaction enthalpies from bond strengths, computed (gas phase, 298.15 K, bond dissociation enthalpies in kJ/mol, ±2 kJ/mol)**

CC(C)(C)C1CCC(C=O)C1 + chlorine (ClCl) -> CC(C)(C)C1CCC(C=O)C1Cl + hydrogen chloride (Cl): ΔH -128.2 kJ/mol
  broken: C-H in CC(C)(C)C1CCC(C=O)C1 401.8, Cl-Cl in chlorine (ClCl) 242.0
  formed: C-Cl in CC(C)(C)C1CCC(C=O)C1Cl 340.9, H-Cl in hydrogen chloride (Cl) 431.1